## Electron affinities of radicals (computed, gas phase, 298.15 K, machine-learned potential, ±2 kJ/mol)

| radical | anion | electron affinity (kJ/mol) |
| --- | --- | --- |
| [CH2]C(=O)OC=[N+]=[N-] | [CH2-]C(=O)OC=[N+]=[N-] | 219 |
| [CH2]S(=O)(=O)CP(=O)(O)O | [CH2-]S(=O)(=O)CP(=O)(O)O | 279 |
| CS(=O)(=O)[CH]P(=O)(O)O | CS(=O)(=O)[CH-]P(=O)(O)O | 329 |
| CS(=O)(=O)CP([O])(=O)O | CS(=O)(=O)CP(=O)([O-])O | 472 |